Conformers (calculated, gas phase, atoms numbered as in the SMILES, hydrogens last, ±0.1 kcal/mol)

O=C(O)[C@@H]1C=C(c2ccccc2)C1:

conformer,shape,energy above the lowest (kcal/mol)
1,O1-C2-O3-H14 -1°; O1-C2-C4-C5 97°; C5-C6-C7-C8 179°,0.00
2,O1-C2-O3-H14 177°; O1-C2-C4-C5 -150°; C5-C6-C7-C8 179°,3.08
3,O1-C2-O3-H14 -180°; O1-C2-C4-C5 103°; C5-C6-C7-C8 180°,4.88

O=C(O)CC1=C[C@@H](C(F)(F)F)C1:

conformer,shape,energy above the lowest (kcal/mol)
1,O1-C2-O3-H13 0°; O1-C2-C4-C5 1°; C2-C4-C5-C6 121°; C6-C7-C8-F9 171°,0.00
2,O1-C2-O3-H13 0°; O1-C2-C4-C5 -1°; C2-C4-C5-C6 2°; C6-C7-C8-F9 49°,0.35
3,O1-C2-O3-H13 0°; O1-C2-C4-C5 -6°; C2-C4-C5-C6 -126°; C6-C7-C8-F9 170°,0.52
4,O1-C2-O3-H13 0°; O1-C2-C4-C5 -119°; C2-C4-C5-C6 115°; C6-C7-C8-F9 171°,0.75

O=C(O)CC1=C[C@@H](S)C1:

conformer,shape,energy above the lowest (kcal/mol)
1,O1-C2-O3-H10 0°; O1-C2-C4-C5 3°; C2-C4-C5-C6 -120°; C6-C7-S8-H15 49°,0.00
2,O1-C2-O3-H10 0°; O1-C2-C4-C5 0°; C2-C4-C5-C6 119°; C6-C7-S8-H15 47°,0.13
3,O1-C2-O3-H10 0°; O1-C2-C4-C5 117°; C2-C4-C5-C6 -120°; C6-C7-S8-H15 47°,0.62
4,O1-C2-O3-H10 0°; O1-C2-C4-C5 1°; C2-C4-C5-C6 122°; C6-C7-S8-H15 -74°,0.76

O=C(O)CC1=C[C@@H](c2cccs2)C1:

conformer,shape,energy above the lowest (kcal/mol)
1,O1-C2-O3-H14 0°; O1-C2-C4-C5 -1°; C2-C4-C5-C6 119°; C6-C7-C8-C9 -149°,0.00
2,O1-C2-O3-H14 0°; O1-C2-C4-C5 0°; C2-C4-C5-C6 -122°; C6-C7-C8-C9 -143°,0.31
3,O1-C2-O3-H14 -1°; O1-C2-C4-C5 -4°; C2-C4-C5-C6 119°; C6-C7-C8-C9 13°,0.40
4,O1-C2-O3-H14 1°; O1-C2-C4-C5 6°; C2-C4-C5-C6 -112°; C6-C7-C8-C9 48°,0.50
5,O1-C2-O3-H14 -1°; O1-C2-C4-C5 118°; C2-C4-C5-C6 -114°; C6-C7-C8-C9 -149°,0.52

O=C(O)C[C@@H]1C=C(C(=O)O)C1:

conformer,shape,energy above the lowest (kcal/mol)
1,O1-C2-O3-H12 0°; O1-C2-C4-C5 -1°; C2-C4-C5-C6 -70°; C6-C7-C8-O9 178°; C7-C8-O10-H17 180°,0.00
2,O1-C2-O3-H12 0°; O1-C2-C4-C5 7°; C2-C4-C5-C6 172°; C6-C7-C8-O9 -179°; C7-C8-O10-H17 -180°,0.30
3,O1-C2-O3-H12 0°; O1-C2-C4-C5 81°; C2-C4-C5-C6 -69°; C6-C7-C8-O9 -179°; C7-C8-O10-H17 180°,1.05
4,O1-C2-O3-H12 0°; O1-C2-C4-C5 173°; C2-C4-C5-C6 173°; C6-C7-C8-O9 179°; C7-C8-O10-H17 180°,1.71

O=C(O)C[C@@H]1C=C(C(F)(F)F)C1:

conformer,shape,energy above the lowest (kcal/mol)
1,O1-C2-O3-H13 0°; O1-C2-C4-C5 0°; C2-C4-C5-C6 -70°; C6-C7-C8-F9 -121°,0.00
2,O1-C2-O3-H13 0°; O1-C2-C4-C5 -1°; C2-C4-C5-C6 171°; C6-C7-C8-F9 0°,0.16
3,O1-C2-O3-H13 1°; O1-C2-C4-C5 -90°; C2-C4-C5-C6 40°; C6-C7-C8-F9 -2°,1.61
4,O1-C2-O3-H13 1°; O1-C2-C4-C5 20°; C2-C4-C5-C6 50°; C6-C7-C8-F9 -2°,2.31